## Vibrations (calculated, isolated molecules, harmonic)

### c1noc(CN[C@@H]2C[C@@H]3CCCCS[C@@H]3CCN2)n1, C13H22N4OS

Frequencies (harmonic, cm-1): 23, 34, 40, 66, 104, 109, 142, 166, 186, 202, 220, 252, 270, 285, 298, 305, 332, 349, 378, 432, 472, 488, 508, 524, 571, 592, 646, 681, 690, 699, 749, 783, 796, 825, 834, 847, 879, 894, 908, 911, 922, 959, 973, 989, 999, 1012, 1030, 1036, 1049, 1064, 1079, 1095, 1104, 1120, 1138, 1144, 1175, 1181, 1194, 1201, 1207, 1216, 1227, 1246, 1260, 1262, 1280, 1288, 1298, 1303, 1316, 1333, 1343, 1363, 1375, 1378, 1381, 1385, 1391, 1396, 1400, 1407, 1416, 1464, 1473, 1482, 1489, 1492, 1495, 1498, 1502, 1509, 1514, 1538, 1628, 2903, 2958, 2986, 3015, 3017, 3020, 3021, 3026, 3032, 3036, 3037, 3064, 3067, 3072, 3073, 3078, 3084, 3097, 3120, 3274, 3489, 3536
Zero-point energy: 936 kJ/mol
Entropy at 298.15 K (vibrations below 60 cm^-1 counted as 60): 561.0 J/(mol K)
Rotational constants (GHz): 0.889, 0.127, 0.117

### c1noc(CN[C@@H]2C[C@@H]3CCCCS[C@H]3CCN2)n1, C13H22N4OS

Frequencies (harmonic, cm-1): 26, 42, 45, 81, 104, 109, 124, 179, 191, 216, 234, 259, 289, 295, 306, 322, 341, 367, 381, 426, 450, 504, 511, 563, 571, 624, 643, 664, 665, 697, 733, 766, 797, 813, 814, 833, 868, 897, 905, 922, 924, 937, 949, 969, 972, 982, 1009, 1024, 1042, 1066, 1081, 1084, 1093, 1113, 1125, 1149, 1161, 1173, 1186, 1190, 1202, 1208, 1223, 1250, 1259, 1267, 1284, 1292, 1302, 1306, 1318, 1326, 1341, 1354, 1370, 1376, 1383, 1389, 1390, 1396, 1402, 1410, 1424, 1474, 1483, 1485, 1490, 1494, 1502, 1506, 1507, 1511, 1514, 1530, 1618, 3001, 3013, 3014, 3027, 3031, 3035, 3036, 3045, 3048, 3055, 3055, 3064, 3074, 3076, 3081, 3083, 3094, 3105, 3117, 3266, 3516, 3556
Zero-point energy: 938 kJ/mol
Entropy at 298.15 K (vibrations below 60 cm^-1 counted as 60): 554.9 J/(mol K)
Rotational constants (GHz): 0.836, 0.170, 0.153

### c1noc(CN[C@@H]2C[C@H]3CCCCS[C@H]3CCN2)n1, C13H22N4OS

Frequencies (harmonic, cm-1): 14, 28, 45, 68, 95, 118, 119, 192, 208, 215, 232, 241, 271, 282, 292, 306, 334, 368, 396, 443, 498, 507, 529, 530, 609, 643, 659, 664, 679, 700, 706, 742, 775, 802, 813, 834, 854, 902, 908, 916, 919, 924, 961, 970, 984, 993, 1000, 1023, 1038, 1050, 1075, 1077, 1086, 1103, 1138, 1157, 1162, 1186, 1189, 1195, 1203, 1221, 1227, 1248, 1263, 1267, 1278, 1287, 1294, 1304, 1324, 1329, 1346, 1356, 1366, 1376, 1383, 1391, 1393, 1397, 1406, 1421, 1423, 1467, 1474, 1479, 1487, 1489, 1498, 1501, 1502, 1509, 1518, 1530, 1620, 2996, 3001, 3013, 3017, 3021, 3033, 3037, 3040, 3042, 3049, 3052, 3058, 3070, 3083, 3087, 3090, 3092, 3096, 3104, 3270, 3516, 3552
Zero-point energy: 937 kJ/mol
Entropy at 298.15 K (vibrations below 60 cm^-1 counted as 60): 557.5 J/(mol K)
Rotational constants (GHz): 0.763, 0.162, 0.143

### NC(=O)[C@@H]1C[C@@H]1Oc1ccccc1, C10H11NO2

Frequencies (harmonic, cm-1): 35, 46, 77, 146, 175, 245, 276, 324, 368, 419, 452, 485, 507, 517, 575, 578, 620, 636, 704, 763, 766, 776, 810, 826, 838, 893, 909, 981, 1000, 1010, 1017, 1031, 1047, 1060, 1069, 1103, 1138, 1155, 1171, 1186, 1191, 1223, 1276, 1327, 1341, 1356, 1408, 1421, 1492, 1496, 1530, 1629, 1641, 1653, 1757, 3153, 3156, 3187, 3194, 3200, 3204, 3213, 3220, 3251, 3573, 3704
Zero-point energy: 512 kJ/mol
Entropy at 298.15 K (vibrations below 60 cm^-1 counted as 60): 438.1 J/(mol K)
Rotational constants (GHz): 1.491, 0.537, 0.483

### NC(=O)[C@@H]1C[C@H]1Oc1ccccc1, C10H11NO2

Frequencies (harmonic, cm-1): 32, 41, 59, 69, 92, 188, 222, 242, 327, 381, 420, 428, 483, 522, 569, 598, 618, 626, 704, 743, 766, 800, 805, 837, 895, 904, 929, 980, 986, 998, 1016, 1037, 1046, 1067, 1078, 1102, 1115, 1137, 1170, 1189, 1193, 1235, 1264, 1292, 1328, 1357, 1387, 1446, 1490, 1495, 1533, 1627, 1638, 1652, 1753, 3158, 3163, 3184, 3184, 3191, 3204, 3211, 3217, 3263, 3614, 3756
Zero-point energy: 509 kJ/mol
Entropy at 298.15 K (vibrations below 60 cm^-1 counted as 60): 460.7 J/(mol K)
Rotational constants (GHz): 1.637, 0.468, 0.392